**Bond strengths (calculated, gas phase, 298.15 K, from a machine-learned potential, ±0.5 kcal/mol)**

**COCOC(=O)NCNC(C)=O**

bond: radicals formed | bond dissociation enthalpy (kcal/mol)
C-O: methyl radical ([CH3]) + CC(=O)NCNC(=O)OC[O] | 82.6
C-O: methoxy radical (C[O]) + [CH2]OC(=O)NCNC(C)=O | 89.4
C-O: [CH2]OC + CC(=O)NCNC([O])=O | 91.0
C-O: COC[O] + CC(=O)NCN[C]=O | 97.5
C-N: COCO[C]=O + CC(=O)NC[NH] | 103.5
C-N: COCOC([NH])=O + [CH2]NC(C)=O | 94.9
C-N: [CH2]NC(=O)OCOC + CC([NH])=O | 93.7
C-N: COCOC(=O)NC[NH] + acetyl radical (C[C]=O) | 99.6
C-C: COCOC(=O)NCN[C]=O + methyl radical ([CH3]) | 89.5
C-H: [CH2]OCOC(=O)NCNC(C)=O + hydrogen atom ([H]) | 97.5
C-H: CO[CH]OC(=O)NCNC(C)=O + hydrogen atom ([H]) | 98.7
N-H: COCOC(=O)[N]CNC(C)=O + hydrogen atom ([H]) | 112.3
C-H: COCOC(=O)N[CH]NC(C)=O + hydrogen atom ([H]) | 94.6
N-H: COCOC(=O)NC[N]C(C)=O + hydrogen atom ([H]) | 110.3
C-H: [CH2]C(=O)NCNC(=O)OCOC + hydrogen atom ([H]) | 99.3

**COCOC(=O)NCOC(C)=O**

C-O: methyl radical ([CH3]) + CC(=O)OCNC(=O)OC[O] | 82.9
C-O: methoxy radical (C[O]) + [CH2]OC(=O)NCOC(C)=O | 89.6
C-O: [CH2]OC + CC(=O)OCNC([O])=O | 91.0
C-O: COC[O] + CC(=O)OCN[C]=O | 97.7
C-N: COCO[C]=O + CC(=O)OC[NH] | 103.6
C-N: COCOC([NH])=O + [CH2]OC(C)=O | 100.7
C-O: [CH2]NC(=O)OCOC + CC([O])=O | 86.7
C-O: COCOC(=O)NC[O] + acetyl radical (C[C]=O) | 100.9
C-C: COCOC(=O)NCO[C]=O + methyl radical ([CH3]) | 95.2
C-H: [CH2]OCOC(=O)NCOC(C)=O + hydrogen atom ([H]) | 97.5
C-H: CO[CH]OC(=O)NCOC(C)=O + hydrogen atom ([H]) | 99.2
N-H: COCOC(=O)[N]COC(C)=O + hydrogen atom ([H]) | 112.8
C-H: COCOC(=O)N[CH]OC(C)=O + hydrogen atom ([H]) | 101.4
C-H: [CH2]C(=O)OCNC(=O)OCOC + hydrogen atom ([H]) | 98.5

**COCOC(=O)NCS**

C-O: methyl radical ([CH3]) + [O]COC(=O)NCS | 83.1
C-O: methoxy radical (C[O]) + [CH2]OC(=O)NCS | 89.8
C-O: [CH2]OC + [O]C(=O)NCS | 91.7
C-O: COC[O] + O=[C]NCS | 98.0
C-N: COCO[C]=O + [NH]CS | 101.3
C-N: COCOC([NH])=O + [CH2]S | 91.7
C-S: [CH2]NC(=O)OCOC + sulfanyl radical ([SH]) | 69.5
C-H: [CH2]OCOC(=O)NCS + hydrogen atom ([H]) | 97.7
C-H: CO[CH]OC(=O)NCS + hydrogen atom ([H]) | 99.3
N-H: COCOC(=O)[N]CS + hydrogen atom ([H]) | 108.9
C-H: COCOC(=O)N[CH]S + hydrogen atom ([H]) | 94.0
S-H: COCOC(=O)NC[S] + hydrogen atom ([H]) | 88.3

**COCOC(=O)NCSC**

C-O: methyl radical ([CH3]) + CSCNC(=O)OC[O] | 82.3
C-O: methoxy radical (C[O]) + [CH2]OC(=O)NCSC | 89.2
C-O: [CH2]OC + CSCNC([O])=O | 90.5
C-O: COC[O] + CSCN[C]=O | 96.6
C-N: COCO[C]=O + CSC[NH] | 101.1
C-N: COCOC([NH])=O + [CH2]SC | 90.1
C-S: [CH2]NC(=O)OCOC + C[S] | 67.6
C-S: COCOC(=O)NC[S] + methyl radical ([CH3]) | 74.7
C-H: [CH2]OCOC(=O)NCSC + hydrogen atom ([H]) | 97.7
C-H: CO[CH]OC(=O)NCSC + hydrogen atom ([H]) | 98.6
N-H: COCOC(=O)[N]CSC + hydrogen atom ([H]) | 108.4
C-H: COCOC(=O)N[CH]SC + hydrogen atom ([H]) | 93.0
C-H: [CH2]SCNC(=O)OCOC + hydrogen atom ([H]) | 94.5

**COCOC(=O)NC[N+](=O)[O-]**

C-O: methyl radical ([CH3]) + [O]COC(=O)NC[N+](=O)[O-] | 83.1
C-O: methoxy radical (C[O]) + [CH2]OC(=O)NC[N+](=O)[O-] | 90.1
C-O: [CH2]OC + [O]C(=O)NC[N+](=O)[O-] | 93.0
C-O: COC[O] + O=[C]NC[N+](=O)[O-] | 99.6
C-N: COCO[C]=O + [NH]C[N+](=O)[O-] | 100.7
C-N: COCOC([NH])=O + [CH2][N+](=O)[O-] | 98.2
C-H: [CH2]OCOC(=O)NC[N+](=O)[O-] + hydrogen atom ([H]) | 97.8
C-H: CO[CH]OC(=O)NC[N+](=O)[O-] + hydrogen atom ([H]) | 99.4
N-H: COCOC(=O)[N]C[N+](=O)[O-] + hydrogen atom ([H]) | 112.3
C-H: COCOC(=O)N[CH][N+](=O)[O-] + hydrogen atom ([H]) | 89.7
C-N: [CH2]NC(=O)OCOC + O=[N+][O-] | 55.9

**COCOC(=O)NCc1ccccc1**

C-O: methyl radical ([CH3]) + [O]COC(=O)NCc1ccccc1 | 83.0
C-O: methoxy radical (C[O]) + [CH2]OC(=O)NCc1ccccc1 | 89.7
C-O: [CH2]OC + [O]C(=O)NCc1ccccc1 | 90.7
C-O: COC[O] + O=[C]NCc1ccccc1 | 97.1
C-N: COCO[C]=O + [NH]Cc1ccccc1 | 101.9
C-N: COCOC([NH])=O + benzyl radical ([CH2]c1ccccc1) | 85.0
C-C: [CH2]NC(=O)OCOC + phenyl radical ([c]1ccccc1) | 96.7
C-H: [CH2]OCOC(=O)NCc1ccccc1 + hydrogen atom ([H]) | 97.4
C-H: CO[CH]OC(=O)NCc1ccccc1 + hydrogen atom ([H]) | 99.1
N-H: COCOC(=O)[N]Cc1ccccc1 + hydrogen atom ([H]) | 108.7
C-H: COCOC(=O)N[CH]c1ccccc1 + hydrogen atom ([H]) | 84.1
C-H: COCOC(=O)NCc1[c]cccc1 + hydrogen atom ([H]) | 112.4
C-H: COCOC(=O)NCc1c[c]ccc1 + hydrogen atom ([H]) | 112.6
C-H: COCOC(=O)NCc1cc[c]cc1 + hydrogen atom ([H]) | 112.8